Calculated positions (nm) and forces (kJ/mol/nm, ±9), a distorted molecule. Atoms in the order of the SMILES, hydrogens last

C#CC/C=C/O[C@H](C=C)c1ccccc1:

Energy above the relaxed shape: 407.7 kJ/mol

{"atoms": ["C", "C", "C", "C", "C", "O", "C", "C", "C", "C", "C", "C", "C", "C", "C", "H", "H", "H", "H", "H", "H", "H", "H", "H", "H", "H", "H", "H", "H"],
 "positions": [[-0.4281, 0.0151, 0.2967], [-0.3945, -0.0142, 0.1822], [-0.3401, -0.0547, 0.0483], [-0.1906, -0.0671, 0.0587], [-0.1093, -0.0547, 0.1518], [0.025, -0.0716, 0.1646], [0.0882, -0.1012, 0.0532], [0.2343, -0.1342, 0.1025], [0.3368, -0.0939, 0.0406], [0.0925, 0.0062, -0.0658], [0.1023, 0.1388, -0.02], [0.1206, 0.2383, -0.1204], [0.1103, 0.2127, -0.2682], [0.1069, 0.0691, -0.295], [0.1043, -0.024, -0.1895], [-0.4753, 0.0299, 0.3971], [-0.3791, -0.1568, 0.0159], [-0.3701, 0.0221, -0.0124], [-0.1373, -0.086, -0.0453], [-0.1603, -0.0207, 0.2609], [0.0521, -0.1839, 0.0017], [0.2409, -0.2042, 0.1894], [0.4312, -0.13, 0.0803], [0.348, -0.0187, -0.047], [0.1187, 0.1701, 0.0892], [0.1202, 0.3408, -0.0799], [0.1149, 0.2691, -0.3382], [0.1121, 0.0384, -0.3973], [0.0819, -0.1319, -0.2151]],
 "forces": [[-502.0, -373.0, -247.0], [-445.0, -309.0, 1283.0], [374.0, -2133.0, 3201.0], [-1160.0, -1039.0, -8156.0], [624.0, 1923.0, 9135.0], [-2663.0, 1339.0, 1848.0], [4575.0, 496.0, -3079.0], [-4939.0, -1413.0, 952.0], [4871.0, 2236.0, -2600.0], [78.0, 1473.0, 8230.0], [1283.0, 1701.0, -1071.0], [-1369.0, 484.0, -1004.0], [28.0, -10328.0, 11270.0], [380.0, 2949.0, 699.0], [-1200.0, -3042.0, -5781.0], [901.0, -88.0, -1650.0], [125.0, 1471.0, 364.0], [-475.0, 1455.0, -2118.0], [-1395.0, 131.0, 1755.0], [1692.0, -1027.0, -2711.0], [-941.0, -2080.0, -466.0], [-170.0, 704.0, -815.0], [194.0, 231.0, -234.0], [-670.0, -1512.0, 1549.0], [-631.0, -746.0, -1736.0], [320.0, -349.0, -619.0], [524.0, 7113.0, -7667.0], [-153.0, -343.0, -335.0], [747.0, 1077.0, -1.0]]}